Enthalpies of homolysis, calculated (gas phase, 298.15 K, ±0.02 eV):

CS(=O)C=CC(=O)OCc1ccccc1

bond  radicals formed                                    enthalpy of homolysis (eV)
C-H   CS(=O)C=CC(=O)OCc1[c]cccc1 + hydrogen atom, [H]    4.895
C-H   CS(=O)C=CC(=O)OCc1cc[c]cc1 + hydrogen atom, [H]    4.890
C-H   CS(=O)C=CC(=O)OCc1c[c]ccc1 + hydrogen atom, [H]    4.889
C-H   CS(=O)C=[C]C(=O)OCc1ccccc1 + hydrogen atom, [H]    4.836
C-H   CS(=O)[C]=CC(=O)OCc1ccccc1 + hydrogen atom, [H]    4.819
C-C   [CH]=CS(C)=O + O=[C]OCc1ccccc1                     4.514
C-H   [CH2]S(=O)C=CC(=O)OCc1ccccc1 + hydrogen atom, [H]  4.440
C-C   [CH2]OC(=O)C=CS(C)=O + phenyl radical, [c]1ccccc1  4.409
C-O   CS(=O)C=C[C]=O + [O]Cc1ccccc1                      4.226
C-H   CS(=O)C=CC(=O)O[CH]c1ccccc1 + hydrogen atom, [H]   3.734
C-O   CS(=O)C=CC([O])=O + benzyl radical, [CH2]c1ccccc1  3.371
C-S   C[S]=O + [CH]=CC(=O)OCc1ccccc1                     2.833
C-S   methyl radical, [CH3] + O=[S]C=CC(=O)OCc1ccccc1    2.202

NC1CN(Cc2ccccc2)CCO1

bond  radicals formed                                enthalpy of homolysis (eV)
C-H   NC1CN(Cc2[c]cccc2)CCO1 + hydrogen atom, [H]    4.892
C-H   NC1CN(Cc2cc[c]cc2)CCO1 + hydrogen atom, [H]    4.891
C-H   NC1CN(Cc2c[c]ccc2)CCO1 + hydrogen atom, [H]    4.873
N-H   [NH]C1CN(Cc2ccccc2)CCO1 + hydrogen atom, [H]   4.459
C-H   NC1CN(Cc2ccccc2)C[CH]O1 + hydrogen atom, [H]   4.206
C-C   [CH2]N1CCOC(N)C1 + phenyl radical, [c]1ccccc1  4.153
C-H   N[C]1CN(Cc2ccccc2)CCO1 + hydrogen atom, [H]    4.140
C-H   NC1CN(Cc2ccccc2)[CH]CO1 + hydrogen atom, [H]   4.075
C-H   NC1[CH]N(Cc2ccccc2)CCO1 + hydrogen atom, [H]   4.025
C-N   amino radical, [NH2] + [CH]1CN(Cc2ccccc2)CCO1  3.952
C-H   NC1CN([CH]c2ccccc2)CCO1 + hydrogen atom, [H]   3.686
C-N   NC1C[N]CCO1 + benzyl radical, [CH2]c1ccccc1    3.023

CS(=O)(=O)c1ccccc1C(F)F

bond  radicals formed                                   enthalpy of homolysis (eV)
C-H   CS(=O)(=O)c1[c]cccc1C(F)F + hydrogen atom, [H]    4.981
C-H   CS(=O)(=O)c1ccc[c]c1C(F)F + hydrogen atom, [H]    4.950
C-H   CS(=O)(=O)c1c[c]ccc1C(F)F + hydrogen atom, [H]    4.924
C-H   CS(=O)(=O)c1cc[c]cc1C(F)F + hydrogen atom, [H]    4.914
C-F   CS(=O)(=O)c1ccccc1[CH]F + fluorine atom, [F]      4.643
C-C   CS(=O)(=O)c1[c]cccc1 + F[CH]F                     4.590
C-H   [CH2]S(=O)(=O)c1ccccc1C(F)F + hydrogen atom, [H]  4.523
C-H   CS(=O)(=O)c1ccccc1[C](F)F + hydrogen atom, [H]    4.234
C-S   C[S](=O)=O + FC(F)c1[c]cccc1                      3.543
C-S   methyl radical, [CH3] + O=[S](=O)c1ccccc1C(F)F    3.161

O=Cc1coc(-c2ccccc2)n1

bond  radicals formed                                enthalpy of homolysis (eV)
C-C   O=Cc1co[c]n1 + phenyl radical, [c]1ccccc1      5.586
C-H   O=Cc1[c]oc(-c2ccccc2)n1 + hydrogen atom, [H]   5.302
C-H   O=Cc1coc(-c2[c]cccc2)n1 + hydrogen atom, [H]   4.974
C-H   O=Cc1coc(-c2c[c]ccc2)n1 + hydrogen atom, [H]   4.904
C-H   O=Cc1coc(-c2cc[c]cc2)n1 + hydrogen atom, [H]   4.903
C-C   formyl radical, [CH]=O + [c]1coc(-c2ccccc2)n1  4.528
C-H   O=[C]c1coc(-c2ccccc2)n1 + hydrogen atom, [H]   3.988